# Calculated tautomeric equilibria (gas phase, 298.15 K, ±0.014 eV)

tautomer A        tautomer B     ΔH (A to B) (eV)  ΔG (A to B) (eV)
CN=c1[nH]cn[nH]1  CNc1nnc[nH]1   -0.282            -0.238
CNc1nc[nH]n1      CNc1nnc[nH]1   0.337             0.332
CNc1ncn[nH]1      CNc1nnc[nH]1   0.290             0.294
NCC(O)=CCO        NCC(=O)CCO     -0.478            -0.491
NC=C(O)CCO        NCC(=O)CCO     -0.308            -0.347
N=CC(O)CCO        NCC(=O)CCO     -0.349            -0.405
N=C(O)CC=NCN      NCN=CCC(N)=O   -0.557            -0.561
N=C(O)C=CNCN      NCN=CCC(N)=O   -0.447            -0.463
NCN=CC=C(N)O      NCN=CCC(N)=O   -0.270            -0.308
NCNC=CC(N)=O      NCN=CCC(N)=O   0.205             0.198
C=C1NC(C=O)=CS1   Cc1nc(C=O)cs1  -0.854            -0.859